Conformers, calculated (gas phase, atoms numbered as in the SMILES, hydrogens last, ±0.4 kJ/mol):

**C=CC/C=N\CCl**

{"conformer": "1", "shape": "C1-C2-C3-C4 -110°; C2-C3-C4-N5 -112°; C4-N5-C6-Cl7 71°", "energy_above_the_lowest_kj_per_mol": 0.0}
{"conformer": "2", "shape": "C1-C2-C3-C4 -11°; C2-C3-C4-N5 94°; C4-N5-C6-Cl7 84°", "energy_above_the_lowest_kj_per_mol": 1.1}
{"conformer": "3", "shape": "C1-C2-C3-C4 111°; C2-C3-C4-N5 141°; C4-N5-C6-Cl7 69°", "energy_above_the_lowest_kj_per_mol": 1.7}
{"conformer": "4", "shape": "C1-C2-C3-C4 119°; C2-C3-C4-N5 -123°; C4-N5-C6-Cl7 74°", "energy_above_the_lowest_kj_per_mol": 2.7}
{"conformer": "5", "shape": "C1-C2-C3-C4 -9°; C2-C3-C4-N5 87°; C4-N5-C6-Cl7 -172°", "energy_above_the_lowest_kj_per_mol": 5.6}

**C=C(C)c1cc(C(=O)OC)on1**

{"conformer": "1", "shape": "C1-C2-C4-C5 0°; C5-C6-C7-O8 0°; C6-C7-O9-C10 180°", "energy_above_the_lowest_kj_per_mol": 0.0}
{"conformer": "2", "shape": "C1-C2-C4-C5 -1°; C5-C6-C7-O8 -180°; C6-C7-O9-C10 180°", "energy_above_the_lowest_kj_per_mol": 2.0}
{"conformer": "3", "shape": "C1-C2-C4-C5 180°; C5-C6-C7-O8 0°; C6-C7-O9-C10 -180°", "energy_above_the_lowest_kj_per_mol": 7.4}
{"conformer": "4", "shape": "C1-C2-C4-C5 -180°; C5-C6-C7-O8 -180°; C6-C7-O9-C10 -180°", "energy_above_the_lowest_kj_per_mol": 9.6}

**COC(=O)OC(=O)c1nc(N)nc(N(C)C)c1Cl**

{"conformer": "1", "shape": "C1-O2-C3-O4 0°; O2-C3-O5-C6 -159°; C3-O5-C6-O7 -150°; O5-C6-C8-N9 42°; N9-C10-N11-H22 162°", "energy_above_the_lowest_kj_per_mol": 0.0}
{"conformer": "2", "shape": "C1-O2-C3-O4 0°; O2-C3-O5-C6 157°; C3-O5-C6-O7 150°; O5-C6-C8-N9 -41°; N9-C10-N11-H22 -19°", "energy_above_the_lowest_kj_per_mol": 2.4}
{"conformer": "3", "shape": "C1-O2-C3-O4 5°; O2-C3-O5-C6 76°; C3-O5-C6-O7 5°; O5-C6-C8-N9 52°; N9-C10-N11-H22 163°", "energy_above_the_lowest_kj_per_mol": 7.2}
{"conformer": "4", "shape": "C1-O2-C3-O4 1°; O2-C3-O5-C6 -137°; C3-O5-C6-O7 18°; O5-C6-C8-N9 -75°; N9-C10-N11-H22 -163°", "energy_above_the_lowest_kj_per_mol": 9.0}
{"conformer": "5", "shape": "C1-O2-C3-O4 -1°; O2-C3-O5-C6 166°; C3-O5-C6-O7 160°; O5-C6-C8-N9 125°; N9-C10-N11-H22 -163°", "energy_above_the_lowest_kj_per_mol": 9.4}

**C=C[C@@H](CCO)O/C=C/CN**

{"conformer": "1", "shape": "C1-C2-C3-C4 107°; C2-C3-C4-C5 178°; C3-C4-C5-O6 -77°; C4-C5-O6-H20 49°; C2-C3-O7-C8 75°", "energy_above_the_lowest_kj_per_mol": 0.0}
{"conformer": "2", "shape": "C1-C2-C3-C4 118°; C2-C3-C4-C5 177°; C3-C4-C5-O6 -76°; C4-C5-O6-H20 48°; C2-C3-O7-C8 71°", "energy_above_the_lowest_kj_per_mol": 2.3}
{"conformer": "3", "shape": "C1-C2-C3-C4 -127°; C2-C3-C4-C5 59°; C3-C4-C5-O6 69°; C4-C5-O6-H20 -52°; C2-C3-O7-C8 156°", "energy_above_the_lowest_kj_per_mol": 4.3}
{"conformer": "4", "shape": "C1-C2-C3-C4 -106°; C2-C3-C4-C5 -54°; C3-C4-C5-O6 -55°; C4-C5-O6-H20 -177°; C2-C3-O7-C8 80°", "energy_above_the_lowest_kj_per_mol": 6.8}
{"conformer": "5", "shape": "C1-C2-C3-C4 106°; C2-C3-C4-C5 55°; C3-C4-C5-O6 67°; C4-C5-O6-H20 -45°; C2-C3-O7-C8 156°", "energy_above_the_lowest_kj_per_mol": 7.1}

**C=C[C@@H](CCO)O/C=C\CN**

{"conformer": "1", "shape": "C1-C2-C3-C4 16°; C2-C3-C4-C5 69°; C3-C4-C5-O6 91°; C4-C5-O6-H20 -83°; C2-C3-O7-C8 157°; hydrogen bond O6-H···N11 1.96 Å", "energy_above_the_lowest_kj_per_mol": 0.0}
{"conformer": "2", "shape": "C1-C2-C3-C4 116°; C2-C3-C4-C5 178°; C3-C4-C5-O6 -77°; C4-C5-O6-H20 48°; C2-C3-O7-C8 70°", "energy_above_the_lowest_kj_per_mol": 1.8}
{"conformer": "3", "shape": "C1-C2-C3-C4 111°; C2-C3-C4-C5 39°; C3-C4-C5-O6 49°; C4-C5-O6-H20 44°; C2-C3-O7-C8 164°; hydrogen bond O6-H···N11 1.98 Å", "energy_above_the_lowest_kj_per_mol": 3.2}
{"conformer": "4", "shape": "C1-C2-C3-C4 115°; C2-C3-C4-C5 169°; C3-C4-C5-O6 51°; C4-C5-O6-H20 -80°; C2-C3-O7-C8 68°", "energy_above_the_lowest_kj_per_mol": 5.4}

**C[Si](C)(C)/C=C/C=C/C(=O)O**

{"conformer": "1", "shape": "C1-Si2-C5-C6 116°; C5-C6-C7-C8 179°; C7-C8-C9-O10 0°; C8-C9-O11-H25 -180°", "energy_above_the_lowest_kj_per_mol": 0.0}
{"conformer": "2", "shape": "C1-Si2-C5-C6 180°; C5-C6-C7-C8 -180°; C7-C8-C9-O10 0°; C8-C9-O11-H25 180°", "energy_above_the_lowest_kj_per_mol": 4.7}
{"conformer": "3", "shape": "C1-Si2-C5-C6 61°; C5-C6-C7-C8 180°; C7-C8-C9-O10 180°; C8-C9-O11-H25 -180°", "energy_above_the_lowest_kj_per_mol": 6.0}
{"conformer": "4", "shape": "C1-Si2-C5-C6 -123°; C5-C6-C7-C8 25°; C7-C8-C9-O10 -1°; C8-C9-O11-H25 180°", "energy_above_the_lowest_kj_per_mol": 12.5}